Computed electron affinities of radicals (gas phase, 298.15 K, ±0.019 eV)

radical	anion	electron affinity (eV)
COC(=O)[C]1CS1	COC(=O)[C-]1CS1	1.691
[CH2]C(=O)CC1CS1	[CH2-]C(=O)CC1CS1	2.163
[CH2]C(=O)OC1CS1	[CH2-]C(=O)OC1CS1	2.192
[O]CC1COOO1	[O-]CC1COOO1	2.463
[O]C1COOO1	[O-]C1COOO1	3.020